Conformers (calculated, gas phase, atoms numbered as in the SMILES, hydrogens last, machine-learned potential, ±0.1 kcal/mol):

**CC#CCSCF**

| conformer | shape | energy above the lowest (kcal/mol) |
| --- | --- | --- |
| 1 | C3-C4-S5-C6 -60°; C4-S5-C6-F7 -72° | 0.00 |
| 2 | C3-C4-S5-C6 177°; C4-S5-C6-F7 71° | 1.39 |
| 3 | C3-C4-S5-C6 -64°; C4-S5-C6-F7 85° | 1.98 |
| 4 | C3-C4-S5-C6 -61°; C4-S5-C6-F7 -170° | 4.75 |
| 5 | C3-C4-S5-C6 62°; C4-S5-C6-F7 169° | 4.76 |

**CC#CCSCN(C)C**

| conformer | shape | energy above the lowest (kcal/mol) |
| --- | --- | --- |
| 1 | C3-C4-S5-C6 -48°; C4-S5-C6-N7 -88°; S5-C6-N7-C8 64° | 0.00 |
| 2 | C3-C4-S5-C6 62°; C4-S5-C6-N7 63°; S5-C6-N7-C8 -163° | 0.08 |
| 3 | C3-C4-S5-C6 -179°; C4-S5-C6-N7 96°; S5-C6-N7-C8 64° | 1.51 |
| 4 | C3-C4-S5-C6 -179°; C4-S5-C6-N7 65°; S5-C6-N7-C8 -168° | 1.52 |
| 5 | C3-C4-S5-C6 -62°; C4-S5-C6-N7 179°; S5-C6-N7-C8 64° | 1.79 |

**CC#CCSCNC(C)=O**

| conformer | shape | energy above the lowest (kcal/mol) |
| --- | --- | --- |
| 1 | C3-C4-S5-C6 85°; C4-S5-C6-N7 -60°; S5-C6-N7-C8 99°; C6-N7-C8-C9 -171° | 0.00 |
| 2 | C3-C4-S5-C6 44°; C4-S5-C6-N7 60°; S5-C6-N7-C8 -132°; C6-N7-C8-C9 176° | 0.20 |
| 3 | C3-C4-S5-C6 42°; C4-S5-C6-N7 61°; S5-C6-N7-C8 -134°; C6-N7-C8-C9 179° | 0.36 |
| 4 | C3-C4-S5-C6 -51°; C4-S5-C6-N7 -52°; S5-C6-N7-C8 -73°; C6-N7-C8-C9 -16° | 2.09 |

**CC#CCSCOc1ccccc1**

| conformer | shape | energy above the lowest (kcal/mol) |
| --- | --- | --- |
| 1 | C3-C4-S5-C6 60°; C4-S5-C6-O7 65°; S5-C6-O7-C8 76°; C6-O7-C8-C9 180° | 0.00 |
| 2 | C3-C4-S5-C6 -58°; C4-S5-C6-O7 -68°; S5-C6-O7-C8 177°; C6-O7-C8-C9 3° | 0.93 |
| 3 | C3-C4-S5-C6 58°; C4-S5-C6-O7 67°; S5-C6-O7-C8 -177°; C6-O7-C8-C9 176° | 0.93 |
| 4 | C3-C4-S5-C6 83°; C4-S5-C6-O7 -56°; S5-C6-O7-C8 -69°; C6-O7-C8-C9 -8° | 1.12 |
| 5 | C3-C4-S5-C6 -180°; C4-S5-C6-O7 -66°; S5-C6-O7-C8 -77°; C6-O7-C8-C9 3° | 1.44 |

**CC#CCSCS(C)(=O)=O**

| conformer | shape | energy above the lowest (kcal/mol) |
| --- | --- | --- |
| 1 | C3-C4-S5-C6 57°; C4-S5-C6-S7 78°; S5-C6-S7-C8 61° | 0.00 |
| 2 | C3-C4-S5-C6 -177°; C4-S5-C6-S7 -78°; S5-C6-S7-C8 -60° | 1.48 |
| 3 | C3-C4-S5-C6 55°; C4-S5-C6-S7 81°; S5-C6-S7-C8 -174° | 2.04 |
| 4 | C3-C4-S5-C6 55°; C4-S5-C6-S7 81°; S5-C6-S7-C8 -173° | 2.06 |
| 5 | C3-C4-S5-C6 103°; C4-S5-C6-S7 -61°; S5-C6-S7-C8 -46° | 3.05 |

**CC#CCSCSC**

| conformer | shape | energy above the lowest (kcal/mol) |
| --- | --- | --- |
| 1 | C3-C4-S5-C6 61°; C4-S5-C6-S7 64°; S5-C6-S7-C8 66° | 0.00 |
| 2 | C3-C4-S5-C6 175°; C4-S5-C6-S7 -65°; S5-C6-S7-C8 -65° | 1.46 |
| 3 | C3-C4-S5-C6 58°; C4-S5-C6-S7 69°; S5-C6-S7-C8 -161° | 1.96 |
| 4 | C3-C4-S5-C6 -60°; C4-S5-C6-S7 -173°; S5-C6-S7-C8 71° | 2.43 |
| 5 | C3-C4-S5-C6 60°; C4-S5-C6-S7 173°; S5-C6-S7-C8 -72° | 2.43 |